## Bond dissociation enthalpies (calculated, gas phase, 298.15 K, machine-learned potential, ±2 kJ/mol)

### O=[N+]([O-])c1ccc([N+](=O)[O-])s1

| bond | radicals formed | bond dissociation enthalpy (kJ/mol) |
| --- | --- | --- |
| C-H | O=[N+]([O-])c1[c]cc([N+](=O)[O-])s1 + [H] | 498 |
| C-N | O=[N+][O-] + O=[N+]([O-])c1cc[c]s1 | 299 |

### C1COC2CCNC2C1

| bond | radicals formed | bond dissociation enthalpy (kJ/mol) |
| --- | --- | --- |
| C-H | [CH]1COC2CCNC2C1 + [H] | 413 |
| C-H | [CH]1CCC2NCCC2O1 + [H] | 402 |
| C-H | C1CO[C]2CCNC2C1 + [H] | 403 |
| C-H | [CH]1CNC2CCCOC12 + [H] | 412 |
| C-H | [CH]1CC2OCCCC2N1 + [H] | 380 |
| N-H | C1COC2CC[N]C2C1 + [H] | 381 |
| C-H | C1COC2CCN[C]2C1 + [H] | 379 |
| C-H | [CH]1CCOC2CCNC12 + [H] | 411 |

### CN(C)CCCCCO

| bond | radicals formed | bond dissociation enthalpy (kJ/mol) |
| --- | --- | --- |
| C-N | [CH3] + C[N]CCCCCO | 331 |
| C-N | C[N]C + [CH2]CCCCO | 336 |
| C-C | [CH2]N(C)C + [CH2]CCCO | 343 |
| C-C | [CH2]CN(C)C + [CH2]CCO | 376 |
| C-C | [CH2]CCN(C)C + [CH2]CO | 377 |
| C-C | [CH2]CCCN(C)C + [CH2]O | 365 |
| C-O | [CH2]CCCCN(C)C + [OH] | 398 |
| C-H | [CH2]N(C)CCCCCO + [H] | 392 |
| C-H | CN(C)[CH]CCCCO + [H] | 391 |
| C-H | CN(C)C[CH]CCCO + [H] | 409 |
| C-H | CN(C)CC[CH]CCO + [H] | 396 |
| C-H | CN(C)CCC[CH]CO + [H] | 400 |
| C-H | CN(C)CCCC[CH]O + [H] | 388 |
| O-H | CN(C)CCCCC[O] + [H] | 441 |

### CC(=O)NCNC(=O)NCS

| bond | radicals formed | bond dissociation enthalpy (kJ/mol) |
| --- | --- | --- |
| C-C | [CH3] + O=[C]NCNC(=O)NCS | 373 |
| C-N | C[C]=O + [NH]CNC(=O)NCS | 415 |
| C-N | CC([NH])=O + [CH2]NC(=O)NCS | 395 |
| C-N | [CH2]NC(C)=O + [NH]C(=O)NCS | 377 |
| C-N | CC(=O)NC[NH] + O=[C]NCS | 414 |
| C-N | CC(=O)NCN[C]=O + [NH]CS | 402 |
| C-N | CC(=O)NCNC([NH])=O + [CH2]S | 363 |
| C-S | [CH2]NC(=O)NCNC(C)=O + [SH] | 291 |
| C-H | [CH2]C(=O)NCNC(=O)NCS + [H] | 412 |
| N-H | CC(=O)[N]CNC(=O)NCS + [H] | 460 |
| C-H | CC(=O)N[CH]NC(=O)NCS + [H] | 389 |
| N-H | CC(=O)NC[N]C(=O)NCS + [H] | 442 |
| N-H | CC(=O)NCNC(=O)[N]CS + [H] | 430 |
| C-H | CC(=O)NCNC(=O)N[CH]S + [H] | 386 |
| S-H | CC(=O)NCNC(=O)NC[S] + [H] | 368 |

### N#Cc1cncc(C=O)c1

| bond | radicals formed | bond dissociation enthalpy (kJ/mol) |
| --- | --- | --- |
| C-C | [C]#N + O=Cc1c[c]cnc1 | 550 |
| C-C | N#Cc1c[c]cnc1 + [CH]=O | 409 |
| C-H | N#Cc1[c]ncc(C=O)c1 + [H] | 456 |
| C-H | N#Cc1cn[c]c(C=O)c1 + [H] | 453 |
| C-H | N#Cc1cncc([C]=O)c1 + [H] | 383 |
| C-H | N#Cc1[c]c(C=O)cnc1 + [H] | 481 |

### ONc1cnn[nH]1

| bond | radicals formed | bond dissociation enthalpy (kJ/mol) |
| --- | --- | --- |
| N-O | [OH] + [NH]c1cnn[nH]1 | 187 |
| C-N | [NH]O + [c]1cnn[nH]1 | 376 |
| O-H | [O]Nc1cnn[nH]1 + [H] | 307 |
| N-H | O[N]c1cnn[nH]1 + [H] | 303 |
| C-H | ONc1[c]nn[nH]1 + [H] | 503 |
| N-H | ONC1=CN=N[N]1 + [H] | 388 |